# Computed tautomers (gas phase, 298.15 K, ±2 kJ/mol)

| tautomer A | tautomer B | ΔH (A to B) (kJ/mol) | ΔG (A to B) (kJ/mol) |
| --- | --- | --- | --- |
| C=C(O)Oc1csc(N=C(C)O)n1 | CC(=O)Nc1nc(OC(C)=O)cs1 | -126.0 | -130.2 |
| CC(=O)Oc1csc(N=C(C)O)n1 | CC(=O)Nc1nc(OC(C)=O)cs1 | -20.3 | -23.1 |
| C=C(O)Oc1csc(=NC(C)=O)[nH]1 | CC(=O)Nc1nc(OC(C)=O)cs1 | -147.8 | -149.9 |
| C=C(O)Oc1csc(NC(C)=O)n1 | CC(=O)Nc1nc(OC(C)=O)cs1 | -105.6 | -106.6 |
| CC(=O)N=C1N=C(S)CS1 | CC(=O)Nc1nc(S)cs1 | -53.5 | -58.5 |
| CC(=O)NC1=NC(=S)CS1 | CC(=O)Nc1nc(S)cs1 | -21.2 | -24.5 |
| C=C(O)N=C1NC(=S)CS1 | CC(=O)Nc1nc(S)cs1 | -92.9 | -98.7 |
| C=C(O)Oc1csc(-c2ccccc2)n1 | CC(=O)Oc1csc(-c2ccccc2)n1 | -101.5 | -104.9 |